## Reaction enthalpies from bond strengths, computed (isolated molecules, 298.15 K, bond dissociation enthalpies in kJ/mol, ±2 kJ/mol)

CC(C)c1ccnc(C(N)=O)n1 + chloromethane, CCl → methane, C + CC(C)(Cl)c1ccnc(C(N)=O)n1
Broken: H-C in CC(C)c1ccnc(C(N)=O)n1 360, C-Cl in chloromethane, CCl 350
Formed: H-C in methane, C 438, C-Cl in CC(C)(Cl)c1ccnc(C(N)=O)n1 302
ΔH = 710 - 740 = -30 kJ/mol